Bonds broken and formed, computed (gas phase, 298.15 K, bond dissociation enthalpies in kJ/mol, ±3 kJ/mol):

Cc1ccc(C(CO)Cc2cccs2)cc1 + C -> Cc1ccc(C(C)CO)cc1 + Cc1cccs1
Broken: C-C in Cc1ccc(C(CO)Cc2cccs2)cc1 270.2, C-H in C 438.0
Formed: C-C in Cc1ccc(C(C)CO)cc1 329.9, C-H in Cc1cccs1 364.0
ΔH = 708.2 - 693.9 = 14.3 kJ/mol